Conformers (calculated, gas phase, atoms numbered as in the SMILES, hydrogens last, ±0.1 kcal/mol):

**COC(=O)/C(=N/O)c1c(C(=O)O)cccc1C(F)F**

conformer	shape	relative energy (kcal/mol)
1	C1-O2-C3-O4 0°; O2-C3-C5-N6 -5°; C5-N6-O7-H23 -177°; C3-C5-C8-C9 -75°; C8-C9-C10-O11 -1°	0.00
2	C1-O2-C3-O4 -2°; O2-C3-C5-N6 11°; C5-N6-O7-H23 179°; C3-C5-C8-C9 68°; C8-C9-C10-O11 5°	0.24
3	C1-O2-C3-O4 1°; O2-C3-C5-N6 -176°; C5-N6-O7-H23 177°; C3-C5-C8-C9 77°; C8-C9-C10-O11 -4°	0.70
4	C1-O2-C3-O4 0°; O2-C3-C5-N6 0°; C5-N6-O7-H23 -178°; C3-C5-C8-C9 -73°; C8-C9-C10-O11 171°	1.25

**COC(=O)/C(=N\O)c1c(C(=O)O)cccc1C(F)F**

conformer	shape	relative energy (kcal/mol)
1	C1-O2-C3-O4 3°; O2-C3-C5-N6 -171°; C5-N6-O7-H23 -3°; C3-C5-C8-C9 74°; C8-C9-C10-O11 -9°; hydrogen bond O7-H···O4 1.71 Å	0.00
2	C1-O2-C3-O4 0°; O2-C3-C5-N6 -174°; C5-N6-O7-H23 -2°; C3-C5-C8-C9 73°; C8-C9-C10-O11 -177°; hydrogen bond O7-H···O4 1.71 Å	1.47
3	C1-O2-C3-O4 -1°; O2-C3-C5-N6 179°; C5-N6-O7-H23 1°; C3-C5-C8-C9 90°; C8-C9-C10-O11 162°; hydrogen bond O7-H···O4 1.72 Å	4.10

**COC(=O)/C(=N/O)c1ccccc1**

conformer	shape	relative energy (kcal/mol)
1	C1-O2-C3-O4 0°; O2-C3-C5-N6 2°; C5-N6-O7-H17 177°; C3-C5-C8-C9 49°	0.00
2	C1-O2-C3-O4 0°; O2-C3-C5-N6 99°; C5-N6-O7-H17 -175°; C3-C5-C8-C9 146°	1.59

**COC(=O)/C(=N\O)c1ccccc1**

conformer	shape	relative energy (kcal/mol)
1	C1-O2-C3-O4 3°; O2-C3-C5-N6 82°; C5-N6-O7-H17 177°; C3-C5-C8-C9 164°	0.00
2	C1-O2-C3-O4 179°; O2-C3-C5-N6 86°; C5-N6-O7-H17 176°; C3-C5-C8-C9 -6°	4.15

**COC(=O)/C(=N/O)c1nc(S)cnc1S(N)(=O)=O**

conformer	shape	relative energy (kcal/mol)
1	C1-O2-C3-O4 -2°; O2-C3-C5-N6 3°; C5-N6-O7-H22 178°; C3-C5-C8-N9 -113°; N9-C10-S11-H23 0°; hydrogen bond N16-H···O4 2.12 Å	0.00
2	C1-O2-C3-O4 2°; O2-C3-C5-N6 1°; C5-N6-O7-H22 -178°; C3-C5-C8-N9 112°; N9-C10-S11-H23 1°; hydrogen bond N16-H···O4 2.21 Å	2.29
3	C1-O2-C3-O4 2°; O2-C3-C5-N6 2°; C5-N6-O7-H22 176°; C3-C5-C8-N9 79°; N9-C10-S11-H23 -1°	3.23
4	C1-O2-C3-O4 -2°; O2-C3-C5-N6 178°; C5-N6-O7-H22 -178°; C3-C5-C8-N9 97°; N9-C10-S11-H23 1°	4.96
5	C1-O2-C3-O4 -6°; O2-C3-C5-N6 141°; C5-N6-O7-H22 180°; C3-C5-C8-N9 116°; N9-C10-S11-H23 1°	5.39

**COC(=O)/C(=N\O)c1nc(S)cnc1S(N)(=O)=O**

conformer	shape	relative energy (kcal/mol)
1	C1-O2-C3-O4 -1°; O2-C3-C5-N6 117°; C5-N6-O7-H22 -176°; C3-C5-C8-N9 -31°; N9-C10-S11-H23 -3°; hydrogen bond N16-H···N6 2.17 Å	0.00
2	C1-O2-C3-O4 1°; O2-C3-C5-N6 68°; C5-N6-O7-H22 174°; C3-C5-C8-N9 34°; N9-C10-S11-H23 0°; hydrogen bond N16-H···N6 2.18 Å	0.36
3	C1-O2-C3-O4 0°; O2-C3-C5-N6 -118°; C5-N6-O7-H22 178°; C3-C5-C8-N9 32°; N9-C10-S11-H23 3°	1.56
4	C1-O2-C3-O4 1°; O2-C3-C5-N6 72°; C5-N6-O7-H22 175°; C3-C5-C8-N9 31°; N9-C10-S11-H23 0°	1.79
5	C1-O2-C3-O4 4°; O2-C3-C5-N6 -66°; C5-N6-O7-H22 -178°; C3-C5-C8-N9 119°; N9-C10-S11-H23 0°	1.95